Bond strengths (calculated, gas phase, 298.15 K, some bonds left out, ±0.5 kcal/mol)

COc1cccc(C(=O)NCC(C)C)c1

bond: radicals formed; bond dissociation enthalpy (kcal/mol)
C-O: [CH3] (methyl radical) + CC(C)CNC(=O)c1cccc([O])c1; 66.0
C-C: [CH2]NC(=O)c1cccc(OC)c1 + C[CH]C (isopropyl radical); 81.8
C-C: C[CH]CNC(=O)c1cccc(OC)c1 + [CH3] (methyl radical); 89.2
C-H: COc1cccc(C(=O)N[CH]C(C)C)c1 + [H] (hydrogen atom); 94.2
C-N: COc1cccc(C([NH])=O)c1 + [CH2]C(C)C; 95.4
C-N: COc1cccc([C]=O)c1 + CC(C)C[NH]; 96.5
C-H: COc1cccc(C(=O)NC[C](C)C)c1 + [H] (hydrogen atom); 97.7
C-H: [CH2]Oc1cccc(C(=O)NCC(C)C)c1 + [H] (hydrogen atom); 98.2
C-C: COc1c[c]ccc1 + CC(C)CN[C]=O; 101.6
C-H: [CH2]C(C)CNC(=O)c1cccc(OC)c1 + [H] (hydrogen atom); 101.7
C-O: C[O] (methoxy radical) + CC(C)CNC(=O)c1c[c]ccc1; 102.6
N-H: COc1cccc(C(=O)[N]CC(C)C)c1 + [H] (hydrogen atom); 106.3
C-H: COc1cc[c]c(C(=O)NCC(C)C)c1 + [H] (hydrogen atom); 111.6
C-H: COc1[c]c(C(=O)NCC(C)C)ccc1 + [H] (hydrogen atom); 111.7
C-H: COc1c[c]cc(C(=O)NCC(C)C)c1 + [H] (hydrogen atom); 112.7
C-H: COc1[c]ccc(C(=O)NCC(C)C)c1 + [H] (hydrogen atom); 113.6

CC(C)C(=O)C=CC(N)O

C-N: CC(C)C(=O)C=C[CH]O + [NH2] (amino radical); 60.7
C-O: CC(C)C(=O)C=C[CH]N + [OH] (hydroxyl radical); 74.3
C-C: [CH3] (methyl radical) + C[CH]C(=O)C=CC(N)O; 79.4
C-C: C[CH]C (isopropyl radical) + NC(O)C=C[C]=O; 83.3
C-H: C[C](C)C(=O)C=CC(N)O + [H] (hydrogen atom); 87.9
C-C: CC(C)[C]=O + [CH]=CC(N)O; 97.2
C-C: [CH]=CC(=O)C(C)C + N[CH]O; 97.8
C-H: [CH2]C(C)C(=O)C=CC(N)O + [H] (hydrogen atom); 101.5
N-H: CC(C)C(=O)C=CC([NH])O + [H] (hydrogen atom); 102.8
O-H: CC(C)C(=O)C=CC(N)[O] + [H] (hydrogen atom); 108.0
C-H: CC(C)C(=O)C=[C]C(N)O + [H] (hydrogen atom); 108.1
C-H: CC(C)C(=O)[C]=CC(N)O + [H] (hydrogen atom); 108.6

CC#CCC(C)C

C-C: [CH2]C#CC + C[CH]C (isopropyl radical); 77.0
C-H: CC#C[CH]C(C)C + [H] (hydrogen atom); 89.4
C-C: CC#CC[CH]C + [CH3] (methyl radical); 89.6
C-H: [CH2]C#CCC(C)C + [H] (hydrogen atom); 90.7
C-H: CC#CC[C](C)C + [H] (hydrogen atom); 97.9
C-H: [CH2]C(C)CC#CC + [H] (hydrogen atom); 101.9
C-C: [C]#CC + [CH2]C(C)C; 124.9
C-C: [CH3] (methyl radical) + [C]#CCC(C)C; 125.0

COC1CC(C2CC2)C(=O)O1

C-O: [CH3] (methyl radical) + [O]C1CC(C2CC2)C(=O)O1; 85.7
C-H: COC1C[C](C2CC2)C(=O)O1 + [H] (hydrogen atom); 88.1
C-O: C[O] (methoxy radical) + O=C1O[CH]CC1C1CC1; 92.4
C-C: COC1C[CH]C(=O)O1 + [CH]1CC1; 93.8
C-H: [CH2]OC1CC(C2CC2)C(=O)O1 + [H] (hydrogen atom); 98.0
C-H: CO[C]1CC(C2CC2)C(=O)O1 + [H] (hydrogen atom); 98.2
C-H: COC1[CH]C(C2CC2)C(=O)O1 + [H] (hydrogen atom); 101.8
C-H: COC1CC([C]2CC2)C(=O)O1 + [H] (hydrogen atom); 105.8
C-H: COC1CC(C2[CH]C2)C(=O)O1 + [H] (hydrogen atom); 109.1